# Bond dissociation enthalpy by substituent (computed, gas phase, 298.15 K, from a machine-learned potential, ±0.6 kcal/mol)

substituent: molecule | product | bond dissociation enthalpy (kcal/mol)
tert-butyl: CC(C)(C)c1ccc(Cc2ccccc2)s1 | CC(C)(C)c1c[c]c(Cc2ccccc2)s1 + [H] | 114.9
aminomethyl: NCc1ccc(Cc2ccccc2)s1 | NCc1c[c]c(Cc2ccccc2)s1 + [H] | 115.0
cyclopropyl: c1ccc(Cc2ccc(C3CC3)s2)cc1 | [c]1cc(C2CC2)sc1Cc1ccccc1 + [H] | 115.1
ethyl: CCc1ccc(Cc2ccccc2)s1 | CCc1c[c]c(Cc2ccccc2)s1 + [H] | 115.1
bromo: Brc1ccc(Cc2ccccc2)s1 | Brc1c[c]c(Cc2ccccc2)s1 + [H] | 115.1
phenyl: c1ccc(Cc2ccc(-c3ccccc3)s2)cc1 | [c]1cc(-c2ccccc2)sc1Cc1ccccc1 + [H] | 115.2
chloro: Clc1ccc(Cc2ccccc2)s1 | Clc1c[c]c(Cc2ccccc2)s1 + [H] | 115.2
vinyl: C=Cc1ccc(Cc2ccccc2)s1 | C=Cc1c[c]c(Cc2ccccc2)s1 + [H] | 115.4
hydroxymethyl: OCc1ccc(Cc2ccccc2)s1 | OCc1c[c]c(Cc2ccccc2)s1 + [H] | 115.4
carbamoyl: NC(=O)c1ccc(Cc2ccccc2)s1 | NC(=O)c1c[c]c(Cc2ccccc2)s1 + [H] | 115.6
methylsulfonyl: CS(=O)(=O)c1ccc(Cc2ccccc2)s1 | CS(=O)(=O)c1c[c]c(Cc2ccccc2)s1 + [H] | 115.9
cyano: N#Cc1ccc(Cc2ccccc2)s1 | N#Cc1c[c]c(Cc2ccccc2)s1 + [H] | 116.2

methyl: Cc1ccncc1S | Cc1ccn[c]c1S + [H] | 106.2
phenyl: Sc1cnccc1-c1ccccc1 | Sc1[c]nccc1-c1ccccc1 + [H] | 106.8
vinyl: C=Cc1ccncc1S | C=Cc1ccn[c]c1S + [H] | 107.0
cyclopropyl: Sc1cnccc1C1CC1 | Sc1[c]nccc1C1CC1 + [H] | 107.0
benzyl: Sc1cnccc1Cc1ccccc1 | Sc1[c]nccc1Cc1ccccc1 + [H] | 107.3
ethynyl: C#Cc1ccncc1S | C#Cc1ccn[c]c1S + [H] | 107.5
carboxy: O=C(O)c1ccncc1S | O=C(O)c1ccn[c]c1S + [H] | 107.7
isopropyl: CC(C)c1ccncc1S | CC(C)c1ccn[c]c1S + [H] | 107.7
fluoro: Fc1ccncc1S | Fc1ccn[c]c1S + [H] | 107.8
cyano: N#Cc1ccncc1S | N#Cc1ccn[c]c1S + [H] | 107.8
acetoxy: CC(=O)Oc1ccncc1S | CC(=O)Oc1ccn[c]c1S + [H] | 107.9
hydroxy: Oc1ccncc1S | Oc1ccn[c]c1S + [H] | 107.9

isopropenyl: C=C(C)CC(CC=O)OC(F)(F)F | [CH2]C(=C)C + O=CC[CH]OC(F)(F)F | 77.7
ethynyl: C#CCC(CC=O)OC(F)(F)F | C#C[CH2] + O=CC[CH]OC(F)(F)F | 78.5
4-methylphenyl: Cc1ccc(CC(CC=O)OC(F)(F)F)cc1 | [CH2]c1ccc(C)cc1 + O=CC[CH]OC(F)(F)F | 79.1
acetoxy: CC(=O)OCC(CC=O)OC(F)(F)F | [CH2]OC(C)=O + O=CC[CH]OC(F)(F)F | 89.0
ethyl: CCCC(CC=O)OC(F)(F)F | [CH2]CC + O=CC[CH]OC(F)(F)F | 90.8
H: CC(CC=O)OC(F)(F)F | [CH3] + O=CC[CH]OC(F)(F)F | 91.4
hydroxymethyl: O=CCC(CCO)OC(F)(F)F | O=CC[CH]OC(F)(F)F + [CH2]CO | 91.8